Conformers (computed, gas phase, atoms numbered as in the SMILES, hydrogens last, ±0.1 kcal/mol):

**O=[N+]([O-])c1ccc(Cc2cccc(O)c2)cc1**

| conformer | shape | relative energy (kcal/mol) |
| --- | --- | --- |
| 1 | O1-N2-C4-C5 -179°; C6-C7-C8-C9 131°; C7-C8-C9-C10 -63°; C12-C13-O14-H25 0° | 0.00 |
| 2 | O1-N2-C4-C5 0°; C6-C7-C8-C9 123°; C7-C8-C9-C10 -65°; C12-C13-O14-H25 -1° | 0.01 |
| 3 | O1-N2-C4-C5 179°; C6-C7-C8-C9 28°; C7-C8-C9-C10 -110°; C12-C13-O14-H25 179° | 0.06 |
| 4 | O1-N2-C4-C5 -178°; C6-C7-C8-C9 -117°; C7-C8-C9-C10 -115°; C12-C13-O14-H25 179° | 0.07 |
| 5 | O1-N2-C4-C5 1°; C6-C7-C8-C9 -110°; C7-C8-C9-C10 -109°; C12-C13-O14-H25 1° | 0.15 |

**Cc1ccc2scnc2c1CO**

| conformer | shape | relative energy (kcal/mol) |
| --- | --- | --- |
| 1 | C9-C10-C11-O12 -97°; C10-C11-O12-H21 64° | 0.00 |
| 2 | C9-C10-C11-O12 -115°; C10-C11-O12-H21 173° | 1.50 |

**C[Si](C)(C)C(=O)CCC(=O)c1ccc(C#N)cc1**

| conformer | shape | relative energy (kcal/mol) |
| --- | --- | --- |
| 1 | C1-Si2-C5-O6 -62°; Si2-C5-C7-C8 -141°; C5-C7-C8-C9 65°; C7-C8-C9-O10 0°; C8-C9-C11-C12 -180° | 0.00 |
| 2 | C1-Si2-C5-O6 153°; Si2-C5-C7-C8 -154°; C5-C7-C8-C9 68°; C7-C8-C9-O10 6°; C8-C9-C11-C12 179° | 0.07 |
| 3 | C1-Si2-C5-O6 -89°; Si2-C5-C7-C8 -171°; C5-C7-C8-C9 65°; C7-C8-C9-O10 41°; C8-C9-C11-C12 -153° | 0.61 |
| 4 | C1-Si2-C5-O6 14°; Si2-C5-C7-C8 177°; C5-C7-C8-C9 -66°; C7-C8-C9-O10 -38°; C8-C9-C11-C12 153° | 0.74 |
| 5 | C1-Si2-C5-O6 105°; Si2-C5-C7-C8 178°; C5-C7-C8-C9 180°; C7-C8-C9-O10 1°; C8-C9-C11-C12 -1° | 1.13 |